**Isomers (calculated, gas phase, 298.15 K, ±0.3 kcal/mol)**

**C6H8N2O2**

| isomer | enthalpy above the lowest of these (kcal/mol) |
| --- | --- |
| CN(/C=C\C#N)CC(=O)O | 0.3 |
| CN(/C=C/C#N)CC(=O)O | 0.0 |

**C19H27NO3Si**

| isomer | enthalpy above the lowest of these (kcal/mol) |
| --- | --- |
| C[Si](C)(C)[C@H]1CCN[C@H](Oc2cc3cocc3c3c2CCCC3)O1 | 0.8 |
| C[Si](C)(C)[C@H]1CCN[C@@H](Oc2cc3cocc3c3c2CCCC3)O1 | 0.0 |

**C11H15N3O6**

| isomer | enthalpy above the lowest of these (kcal/mol) |
| --- | --- |
| CC(C)(C)/C=C\OC(=O)[C@H](CO)C(=O)Oc1nnno1 | 1.3 |
| CC(C)(C)/C=C/OC(=O)[C@H](CO)C(=O)Oc1nnno1 | 0.0 |